## Electron affinities of radicals, computed (isolated molecules, 298.15 K, from a machine-learned potential, ±0.02 eV)

radical: anion | electron affinity (eV)
[C]#CCC(=O)C=CCS: [C-]#CCC(=O)C=CCS | 3.378
C#C[CH]C(=O)C=CCS: C#C[CH-]C(=O)C=CCS | 2.470
C#CCC(=O)C=CC[S]: C#CCC(=O)C=CC[S-] | 2.650
[C]#CCC=CC(=O)CF: [C-]#CCC=CC(=O)CF | 3.343
C#CCC=CC(=O)[CH]F: C#CCC=CC(=O)[CH-]F | 2.068
[C]#CCC=CC(=O)CS: [C-]#CCC=CC(=O)CS | 3.396
C#CCC=CC(=O)[CH]S: C#CCC=CC(=O)[CH-]S | 2.011
C#CCC=CC(=O)C[S]: C#CCC=CC(=O)C[S-] | 2.584